Calculated conformers (gas phase, atoms numbered as in the SMILES, hydrogens last, ±0.1 kcal/mol):

C#C[C@H](C=C)OCC=C:

conformer	shape	ΔE (kcal/mol)
1	C2-C3-C4-C5 4°; C2-C3-O6-C7 -67°; C3-O6-C7-C8 -178°; O6-C7-C8-C9 -1°	0.00
2	C2-C3-C4-C5 4°; C2-C3-O6-C7 59°; C3-O6-C7-C8 173°; O6-C7-C8-C9 -2°	0.13
3	C2-C3-C4-C5 6°; C2-C3-O6-C7 -67°; C3-O6-C7-C8 176°; O6-C7-C8-C9 125°	0.23
4	C2-C3-C4-C5 5°; C2-C3-O6-C7 -66°; C3-O6-C7-C8 -175°; O6-C7-C8-C9 -125°	0.26
5	C2-C3-C4-C5 -129°; C2-C3-O6-C7 -68°; C3-O6-C7-C8 177°; O6-C7-C8-C9 -2°	0.30

O=C1NC(=O)[C@H](c2ccco2)[C@@H]1F:

conformer	shape	ΔE (kcal/mol)
1	C4-C6-C7-C8 125°	0.00
2	C4-C6-C7-C8 -2°	0.09

CC(=O)[C@H]1CCC[C@H]1C(C)C:

conformer	shape	ΔE (kcal/mol)
1	C1-C2-C4-C5 96°; C7-C8-C9-C10 -61°	0.00
2	C1-C2-C4-C5 -47°; C7-C8-C9-C10 -56°	1.61
3	C1-C2-C4-C5 163°; C7-C8-C9-C10 -67°	1.68
4	C1-C2-C4-C5 128°; C7-C8-C9-C10 -172°	2.98
5	C1-C2-C4-C5 15°; C7-C8-C9-C10 -60°	3.03

CC(=O)[C@H]1CCC[C@@H]1C(C)C:

conformer	shape	ΔE (kcal/mol)
1	C1-C2-C4-C5 86°; C7-C8-C9-C10 180°	0.00
2	C1-C2-C4-C5 86°; C7-C8-C9-C10 178°	0.03
3	C1-C2-C4-C5 90°; C7-C8-C9-C10 -173°	0.61
4	C1-C2-C4-C5 169°; C7-C8-C9-C10 178°	0.99
5	C1-C2-C4-C5 74°; C7-C8-C9-C10 72°	1.59

C=C[C@H](C(=O)c1ccccn1)[C@H]1[C@H](S)C[C@@H](S(C)(=O)=O)N[C@H]1CC:

conformer	shape	ΔE (kcal/mol)
1	C1-C2-C3-C4 -136°; C2-C3-C4-O5 -24°; C3-C4-C6-C7 176°; C2-C3-C12-C13 -50°; C12-C13-S14-H35 -61°	0.00
2	C1-C2-C3-C4 8°; C2-C3-C4-O5 -47°; C3-C4-C6-C7 -175°; C2-C3-C12-C13 91°; C12-C13-S14-H35 171°; C3 on C12 axial; S14 on C13 axial; S17 on C16 equatorial; C23 on C22 equatorial; hydrogen bond N21-H···N11 2.24 Å	0.34
3	C1-C2-C3-C4 -102°; C2-C3-C4-O5 -111°; C3-C4-C6-C7 -159°; C2-C3-C12-C13 -88°; C12-C13-S14-H35 58°; C3 on C12 axial; S14 on C13 axial; S17 on C16 equatorial; C23 on C22 equatorial	1.47
4	C1-C2-C3-C4 -105°; C2-C3-C4-O5 -85°; C3-C4-C6-C7 -168°; C2-C3-C12-C13 84°; C12-C13-S14-H35 80°; C3 on C12 equatorial; S14 on C13 equatorial; S17 on C16 axial; C23 on C22 axial	2.11
5	C1-C2-C3-C4 -112°; C2-C3-C4-O5 -21°; C3-C4-C6-C7 -44°; C2-C3-C12-C13 -88°; C12-C13-S14-H35 178°; C3 on C12 axial; S14 on C13 axial; S17 on C16 equatorial; C23 on C22 equatorial	2.87

C=C[C@H](C(=O)c1ccccn1)[C@H]1[C@@H](S)C[C@H](S(C)(=O)=O)N[C@H]1CC:

conformer	shape	ΔE (kcal/mol)
1	C1-C2-C3-C4 -106°; C2-C3-C4-O5 -76°; C3-C4-C6-C7 -170°; C2-C3-C12-C13 -168°; C12-C13-S14-H35 -56°; C3 on C12 axial; S14 on C13 equatorial; S17 on C16 axial; C23 on C22 equatorial	0.00
2	C1-C2-C3-C4 -130°; C2-C3-C4-O5 -57°; C3-C4-C6-C7 175°; C2-C3-C12-C13 68°; C12-C13-S14-H35 -62°; C3 on C12 axial; S14 on C13 equatorial; S17 on C16 axial; C23 on C22 equatorial	0.78
3	C1-C2-C3-C4 -100°; C2-C3-C4-O5 -88°; C3-C4-C6-C7 -172°; C2-C3-C12-C13 170°; C12-C13-S14-H35 68°; C3 on C12 equatorial; S14 on C13 axial; S17 on C16 equatorial; C23 on C22 axial	1.53
4	C1-C2-C3-C4 26°; C2-C3-C4-O5 -90°; C3-C4-C6-C7 -178°; C2-C3-C12-C13 -156°; C12-C13-S14-H35 169°; C3 on C12 axial; S14 on C13 equatorial; S17 on C16 axial; C23 on C22 equatorial	2.22
5	C1-C2-C3-C4 -112°; C2-C3-C4-O5 -28°; C3-C4-C6-C7 176°; C2-C3-C12-C13 -60°; C12-C13-S14-H35 -58°; C3 on C12 equatorial; S14 on C13 axial; S17 on C16 equatorial; C23 on C22 axial	2.55